Proton affinities (computed, gas phase, 298.15 K, ±0.7 kcal/mol)

CN(CBr)c1sncc1OC(=O)c1cccc2c1CCCC2:

ion formed: atom; proton affinity (kcal/mol)
CN(CBr)c1s[nH+]cc1OC(=O)c1cccc2c1CCCC2: N; 223.6
C[NH+](CBr)c1sncc1OC(=O)c1cccc2c1CCCC2: N; 214.6

C[Si](C)(C)C1(C=O)NOCC1NCCCc1c[nH]cc1F:

C[Si](C)(C)C1(C=O)NOCC1[NH2+]CCCc1c[nH]cc1F: N; 235.3
C[Si](C)(C)C1(C=O)[NH2+]OCC1NCCCc1c[nH]cc1F: N; 225.7